Proton affinities (computed, gas phase, 298.15 K, ±0.5 kcal/mol)

CON1CCC(Cc2ccccc2)CC1

| ion formed | atom | proton affinity (kcal/mol) |
| --- | --- | --- |
| CO[NH+]1CCC(Cc2ccccc2)CC1 | N | 225.7 |
| C[OH+]N1CCC(Cc2ccccc2)CC1 | O | 197.5 |

CON1CCC(Cl)CC1

| ion formed | atom | proton affinity (kcal/mol) |
| --- | --- | --- |
| CO[NH+]1CCC(Cl)CC1 | N | 219.0 |
| C[OH+]N1CCC(Cl)CC1 | O | 192.0 |